## Bond dissociation enthalpies, computed (gas phase, 298.15 K, some bonds left out, from a machine-learned potential, ±0.5 kcal/mol)

### CC(=O)NC=[N+](C)[O-]

bond: radicals formed, bond dissociation enthalpy (kcal/mol)
- C-N: acetyl radical (C[C]=O) + C[N+]([O-])=C[NH], 68.2
- N-H: CC(=O)[N]C=[N+](C)[O-] + hydrogen atom ([H]), 82.6
- C-C: methyl radical ([CH3]) + C[N+]([O-])=CN[C]=O, 91.2
- C-H: [CH2][N+]([O-])=CNC(C)=O + hydrogen atom ([H]), 93.2
- C-H: [CH2]C(=O)NC=[N+](C)[O-] + hydrogen atom ([H]), 97.6
- C-N: CC([NH])=O + [CH]=[N+](C)[O-], 119.7

### CPC(C)=O

- C-P: C[PH] + acetyl radical (C[C]=O), 63.6
- C-P: methyl radical ([CH3]) + CC(=O)[PH], 74.7
- C-C: CP[C]=O + methyl radical ([CH3]), 78.4
- P-H: C[P]C(C)=O + hydrogen atom ([H]), 80.2
- C-H: [CH2]C(=O)PC + hydrogen atom ([H]), 96.1
- C-H: [CH2]PC(C)=O + hydrogen atom ([H]), 98.2

### CSCC(=O)NCCO

- C-S: C[S] + [CH2]C(=O)NCCO, 71.0
- C-S: methyl radical ([CH3]) + O=C(C[S])NCCO, 74.6
- C-C: [CH2]NC(=O)CSC + [CH2]O, 82.1
- C-C: [CH2]SC + O=[C]NCCO, 82.4
- C-H: CS[CH]C(=O)NCCO + hydrogen atom ([H]), 89.1
- C-H: CSCC(=O)NC[CH]O + hydrogen atom ([H]), 92.7
- C-H: CSCC(=O)N[CH]CO + hydrogen atom ([H]), 93.8
- C-H: [CH2]SCC(=O)NCCO + hydrogen atom ([H]), 94.9
- C-O: [CH2]CNC(=O)CSC + hydroxyl radical ([OH]), 96.7
- C-N: CSC[C]=O + [NH]CCO, 98.7
- C-N: CSCC([NH])=O + [CH2]CO, 99.7
- O-H: CSCC(=O)NCC[O] + hydrogen atom ([H]), 106.3
- N-H: CSCC(=O)[N]CCO + hydrogen atom ([H]), 108.9